Computed positions (Å) and forces (eV/Å, ±0.009), a distorted molecule. Atoms in the order of the SMILES, hydrogens last

OCC[C@@H](CO)Cc1ccccc1

Energy above the relaxed shape: 0.207 eV

atom	x (Å)	y (Å)	z (Å)	Fx (eV/Å)	Fy (eV/Å)	Fz (eV/Å)
O1	-0.182	-3.603	-1.290	-2.090	-1.678	-5.168
C2	-0.319	-2.523	-2.227	0.309	-0.094	0.831
C3	-1.320	-1.474	-1.762	-0.018	0.003	-0.032
C4	-0.928	-0.576	-0.580	0.025	-0.008	-0.013
C5	-0.843	-1.282	0.764	0.044	-0.053	0.030
O6	0.362	-2.057	0.835	-0.011	0.096	0.085
C7	0.342	0.240	-0.867	-0.021	0.013	0.015
C8	0.589	1.302	0.170	-0.002	-0.014	-0.028
C9	1.531	1.116	1.181	0.011	0.004	0.034
C10	1.724	2.084	2.162	-0.001	0.001	-0.023
C11	0.976	3.256	2.144	-0.002	-0.030	-0.012
C12	0.036	3.454	1.138	-0.007	0.000	-0.023
C13	-0.153	2.483	0.161	-0.029	0.034	0.002
H14	0.141	-3.295	-0.523	1.809	1.968	4.101
H15	-0.659	-2.925	-3.181	0.024	-0.263	0.223
H16	0.661	-2.066	-2.402	-0.067	-0.007	-0.038
H17	-2.256	-1.987	-1.525	0.004	0.004	-0.005
H18	-1.526	-0.816	-2.612	-0.006	-0.001	-0.009
H19	-1.749	0.138	-0.459	-0.004	-0.002	-0.010
H20	-1.713	-1.929	0.896	0.004	0.007	-0.003
H21	-0.832	-0.535	1.560	-0.010	0.006	-0.004
H22	0.441	-2.408	1.723	-0.006	0.012	0.015
H23	0.232	0.706	-1.849	0.002	0.006	-0.005
H24	1.202	-0.425	-0.917	0.011	-0.009	-0.001
H25	2.111	0.203	1.198	-0.002	0.000	-0.005
H26	2.460	1.925	2.937	0.006	-0.002	0.007
H27	1.127	4.010	2.903	0.004	0.014	0.015
H28	-0.544	4.366	1.111	0.000	-0.002	0.001
H29	-0.883	2.647	-0.624	0.021	-0.009	0.020